Enthalpies of homolysis, calculated (isolated molecules, 298.15 K, from a machine-learned potential, ±3 kJ/mol)

**CS(=O)(=O)Cc1cccc(OS(=O)(=O)O)c1**

| bond | radicals formed | enthalpy of homolysis (kJ/mol) |
| --- | --- | --- |
| C-S | C[S](=O)=O + [CH2]c1cccc(OS(=O)(=O)O)c1 | 268.0 |
| O-S | CS(=O)(=O)Cc1cccc([O])c1 + O=[S](=O)O | 272.1 |
| C-S | [CH3] + O=[S](=O)Cc1cccc(OS(=O)(=O)O)c1 | 310.6 |
| O-S | CS(=O)(=O)Cc1cccc(O[S](=O)=O)c1 + [OH] | 399.2 |
| C-H | CS(=O)(=O)[CH]c1cccc(OS(=O)(=O)O)c1 + [H] | 401.9 |
| C-O | CS(=O)(=O)Cc1c[c]ccc1 + [O]S(=O)(=O)O | 440.2 |
| C-H | [CH2]S(=O)(=O)Cc1cccc(OS(=O)(=O)O)c1 + [H] | 440.2 |
| C-C | [CH2]S(C)(=O)=O + O=S(=O)(O)Oc1c[c]ccc1 | 462.5 |
| C-H | CS(=O)(=O)Cc1[c]c(OS(=O)(=O)O)ccc1 + [H] | 470.0 |
| O-H | CS(=O)(=O)Cc1cccc(OS([O])(=O)=O)c1 + [H] | 471.3 |
| C-H | CS(=O)(=O)Cc1c[c]cc(OS(=O)(=O)O)c1 + [H] | 475.1 |
| C-H | CS(=O)(=O)Cc1[c]ccc(OS(=O)(=O)O)c1 + [H] | 475.9 |
| C-H | CS(=O)(=O)Cc1cc[c]c(OS(=O)(=O)O)c1 + [H] | 485.4 |

**CS(=O)(=O)Oc1cccc(C[N+](=O)[O-])c1**

| bond | radicals formed | enthalpy of homolysis (kJ/mol) |
| --- | --- | --- |
| C-N | [CH2]c1cccc(OS(C)(=O)=O)c1 + O=[N+][O-] | 202.1 |
| O-S | C[S](=O)=O + [O]c1cccc(C[N+](=O)[O-])c1 | 251.3 |
| C-S | [CH3] + O=[N+]([O-])Cc1cccc(O[S](=O)=O)c1 | 333.0 |
| C-H | CS(=O)(=O)Oc1cccc([CH][N+](=O)[O-])c1 + [H] | 373.8 |
| C-O | CS([O])(=O)=O + O=[N+]([O-])Cc1c[c]ccc1 | 420.8 |
| C-C | CS(=O)(=O)Oc1c[c]ccc1 + [CH2][N+](=O)[O-] | 430.1 |
| C-H | [CH2]S(=O)(=O)Oc1cccc(C[N+](=O)[O-])c1 + [H] | 438.5 |
| C-H | CS(=O)(=O)Oc1c[c]cc(C[N+](=O)[O-])c1 + [H] | 475.4 |
| C-H | CS(=O)(=O)Oc1cc[c]c(C[N+](=O)[O-])c1 + [H] | 477.4 |
| C-H | CS(=O)(=O)Oc1[c]c(C[N+](=O)[O-])ccc1 + [H] | 483.2 |
| C-H | CS(=O)(=O)Oc1[c]ccc(C[N+](=O)[O-])c1 + [H] | 484.3 |

**CS(=O)(=O)Oc1cccc(Cc2ccccc2)c1**

| bond | radicals formed | enthalpy of homolysis (kJ/mol) |
| --- | --- | --- |
| O-S | C[S](=O)=O + [O]c1cccc(Cc2ccccc2)c1 | 248.1 |
| C-S | [CH3] + O=[S](=O)Oc1cccc(Cc2ccccc2)c1 | 330.6 |
| C-H | CS(=O)(=O)Oc1cccc([CH]c2ccccc2)c1 + [H] | 358.2 |
| C-C | [CH2]c1cccc(OS(C)(=O)=O)c1 + [c]1ccccc1 | 383.3 |
| C-C | CS(=O)(=O)Oc1c[c]ccc1 + [CH2]c1ccccc1 | 385.4 |
| C-O | CS([O])(=O)=O + [c]1cccc(Cc2ccccc2)c1 | 423.6 |
| C-H | [CH2]S(=O)(=O)Oc1cccc(Cc2ccccc2)c1 + [H] | 438.0 |
| C-H | CS(=O)(=O)Oc1cccc(Cc2c[c]ccc2)c1 + [H] | 471.5 |
| C-H | CS(=O)(=O)Oc1cccc(Cc2[c]cccc2)c1 + [H] | 471.5 |
| C-H | CS(=O)(=O)Oc1c[c]cc(Cc2ccccc2)c1 + [H] | 472.9 |
| C-H | CS(=O)(=O)Oc1cccc(Cc2cc[c]cc2)c1 + [H] | 473.0 |
| C-H | CS(=O)(=O)Oc1cc[c]c(Cc2ccccc2)c1 + [H] | 474.5 |
| C-H | CS(=O)(=O)Oc1[c]c(Cc2ccccc2)ccc1 + [H] | 478.1 |
| C-H | CS(=O)(=O)Oc1[c]ccc(Cc2ccccc2)c1 + [H] | 482.0 |

**CS(=O)Cc1cccc(C(=O)O)c1**

| bond | radicals formed | enthalpy of homolysis (kJ/mol) |
| --- | --- | --- |
| C-S | C[S]=O + [CH2]c1cccc(C(=O)O)c1 | 182.0 |
| C-S | [CH3] + O=[S]Cc1cccc(C(=O)O)c1 | 232.3 |
| C-H | CS(=O)[CH]c1cccc(C(=O)O)c1 + [H] | 382.7 |
| C-H | [CH2]S(=O)Cc1cccc(C(=O)O)c1 + [H] | 425.5 |
| C-C | [CH2]S(C)=O + O=C(O)c1c[c]ccc1 | 436.9 |
| C-C | CS(=O)Cc1c[c]ccc1 + O=[C]O | 447.5 |
| O-H | CS(=O)Cc1cccc(C([O])=O)c1 + [H] | 458.1 |
| C-O | CS(=O)Cc1cccc([C]=O)c1 + [OH] | 458.2 |
| C-H | CS(=O)Cc1[c]ccc(C(=O)O)c1 + [H] | 473.4 |
| C-H | CS(=O)Cc1c[c]cc(C(=O)O)c1 + [H] | 473.8 |
| C-H | CS(=O)Cc1[c]c(C(=O)O)ccc1 + [H] | 475.2 |
| C-H | CS(=O)Cc1cc[c]c(C(=O)O)c1 + [H] | 476.2 |